Conformers (computed, gas phase, atoms numbered as in the SMILES, hydrogens last, ±0.4 kJ/mol)

**[SiH3][C@H]1N[C@@H]1[C@H]1CO1**

conformer,shape,ΔE (kJ/mol)
1,N3-C4-C5-C6 -117°,0.00
2,N3-C4-C5-C6 121°,1.34
3,N3-C4-C5-C6 112°,5.28

**[SiH3][C@H]1N[C@@H]1[C@@H]1CO1**

conformer,shape,ΔE (kJ/mol)
1,N3-C4-C5-C6 45°; hydrogen bond N3-H···O7 2.30 Å,0.00
2,N3-C4-C5-C6 -63°,13.71

**CCO[C@H]1CC[C@H]2[C@H]1CO[C@@H]2C(F)(F)F**

conformer,shape,ΔE (kJ/mol)
1,C1-C2-O3-C4 173°; C2-O3-C4-C5 159°; O10-C11-C12-F13 -61°,0.00
2,C1-C2-O3-C4 180°; C2-O3-C4-C5 80°; O10-C11-C12-F13 -60°,0.07

**CCO[C@H]1CC[C@H]2[C@@H]1CO[C@@H]2C(F)(F)F**

conformer,shape,ΔE (kJ/mol)
1,C1-C2-O3-C4 177°; C2-O3-C4-C5 165°; O10-C11-C12-F13 -66°,0.00
2,C1-C2-O3-C4 -179°; C2-O3-C4-C5 80°; O10-C11-C12-F13 -66°,0.43
3,C1-C2-O3-C4 176°; C2-O3-C4-C5 71°; O10-C11-C12-F13 -65°,0.89
4,C1-C2-O3-C4 176°; C2-O3-C4-C5 165°; O10-C11-C12-F13 179°,2.73
5,C1-C2-O3-C4 178°; C2-O3-C4-C5 79°; O10-C11-C12-F13 -60°,2.77

**C[S@](=O)/C=C/C(=O)CB(O)O**

conformer,shape,ΔE (kJ/mol)
1,C1-S2-C4-C5 -113°; C4-C5-C6-O7 179°; C5-C6-C8-B9 -148°; C6-C8-B9-O10 159°; C8-B9-O10-H19 178°; hydrogen bond O11-H···O7 1.91 Å,0.00
2,C1-S2-C4-C5 -117°; C4-C5-C6-O7 -3°; C5-C6-C8-B9 -148°; C6-C8-B9-O10 160°; C8-B9-O10-H19 178°; hydrogen bond O11-H···O7 1.92 Å,1.74
3,C1-S2-C4-C5 -119°; C4-C5-C6-O7 -6°; C5-C6-C8-B9 134°; C6-C8-B9-O10 28°; C8-B9-O10-H19 -1°; hydrogen bond O10-H···O7 1.96 Å,14.81
4,C1-S2-C4-C5 -118°; C4-C5-C6-O7 -177°; C5-C6-C8-B9 65°; C6-C8-B9-O10 -132°; C8-B9-O10-H19 180°,24.05
5,C1-S2-C4-C5 -120°; C4-C5-C6-O7 -166°; C5-C6-C8-B9 80°; C6-C8-B9-O10 -53°; C8-B9-O10-H19 1°,26.64

**C[S@](=O)/C=C\C(=O)CB(O)O**

conformer,shape,ΔE (kJ/mol)
1,C1-S2-C4-C5 -91°; C4-C5-C6-O7 17°; C5-C6-C8-B9 134°; C6-C8-B9-O10 -153°; C8-B9-O10-H19 -178°; hydrogen bond O11-H···O7 1.97 Å,0.00
2,C1-S2-C4-C5 -91°; C4-C5-C6-O7 16°; C5-C6-C8-B9 132°; C6-C8-B9-O10 -154°; C8-B9-O10-H19 2°; hydrogen bond O11-H···O7 1.97 Å,13.31
3,C1-S2-C4-C5 -116°; C4-C5-C6-O7 -137°; C5-C6-C8-B9 -121°; C6-C8-B9-O10 -32°; C8-B9-O10-H19 1°; hydrogen bond O10-H···O7 2.09 Å,17.51